**Geometry and vibrations (computed, isolated molecules, Å, at the energy minimum)**

**CC(=O)C/C=C/C(=O)Cc1ccccc1, C13H14O2**

Vibrational wavenumbers, cm⁻¹: 19, 28, 38, 54, 70, 101, 123, 143, 159, 243, 266, 293, 326, 400, 412, 465, 470, 513, 523, 549, 619, 628, 672, 712, 749, 779, 827, 844, 864, 875, 903, 934, 962, 968, 992, 1003, 1008, 1018, 1045, 1051, 1098, 1121, 1158, 1174, 1184, 1202, 1214, 1221, 1282, 1298, 1304, 1325, 1342, 1368, 1372, 1400, 1451, 1474, 1484, 1486, 1490, 1533, 1632, 1652, 1697, 1729, 1779, 3013, 3044, 3063, 3085, 3114, 3118, 3166, 3166, 3168, 3176, 3187, 3196, 3198, 3207
Zero-point energy: 148.7 kcal/mol
Entropy at 298.15 K (vibrations below 60 cm^-1 counted as 60): 518.7 J/(mol K)
Rotational constants (GHz): 0.891, 0.314, 0.260

29
CC(=O)C/C=C/C(=O)Cc1ccccc1
H 2.008 2.685 0.364
C 2.217 0.618 0.041
C 1.665 -0.604 -0.581
C 0.409 -0.727 -1.020
H -1.577 -3.717 -3.207
C 0.401 1.688 1.381
C -1.827 1.712 2.324
C -1.167 -2.897 -3.797
C -0.975 1.851 1.233
C 0.913 1.382 2.643
H 0.473 1.004 4.705
H -1.849 -2.632 -4.598
H 0.762 2.026 -0.705
H 2.369 -1.425 -0.653
H 0.663 -2.695 -1.836
H -1.970 1.294 4.425
C -0.129 -1.970 -1.644
H -1.382 2.092 0.259
H -0.223 -3.244 -4.218
C 0.063 1.241 3.733
H -0.834 -2.459 -0.962
H -0.284 0.100 -0.941
H 1.981 1.253 2.765
C 1.336 1.843 0.203
O -1.301 -0.592 -3.205
C -1.310 1.404 3.577
H -2.892 1.845 2.194
C -0.906 -1.701 -2.922
O 3.366 0.624 0.444

**FC[C@H](S)Br, C2H4BrFS**

Vibrational wavenumbers, cm⁻¹: 125, 186, 195, 261, 343, 412, 562, 785, 936, 1007, 1070, 1120, 1212, 1260, 1305, 1416, 1503, 2698, 3061, 3116, 3132
Zero-point energy: 36.7 kcal/mol
Entropy at 298.15 K (vibrations below 60 cm^-1 counted as 60): 343.1 J/(mol K)
Rotational constants (GHz): 2.458, 1.996, 1.147

9
FC[C@H](S)Br
H -1.669 1.374 -0.354
Br 0.432 0.936 1.964
C -0.246 -0.242 0.572
H -0.271 -1.235 1.014
H 0.300 -0.899 -1.380
C 0.683 -0.218 -0.620
H 0.760 0.790 -1.027
F 1.942 -0.642 -0.256
S -1.931 0.138 0.088

**C#C[C@H]1SC[C@@H]1C(=O)Nc1nncc2ccncc12, C13H10N4OS**

Vibrational wavenumbers, cm⁻¹: 19, 36, 46, 72, 92, 110, 146, 157, 172, 196, 262, 279, 284, 317, 403, 431, 447, 454, 461, 491, 527, 539, 591, 627, 649, 650, 671, 677, 697, 720, 749, 763, 804, 816, 827, 833, 886, 934, 937, 942, 968, 999, 1002, 1033, 1047, 1070, 1082, 1108, 1150, 1169, 1195, 1211, 1224, 1249, 1251, 1310, 1329, 1344, 1367, 1369, 1395, 1428, 1452, 1501, 1512, 1528, 1590, 1623, 1663, 1772, 2171, 3061, 3085, 3097, 3167, 3178, 3188, 3205, 3212, 3459, 3533
Zero-point energy: 133.0 kcal/mol
Entropy at 298.15 K (vibrations below 60 cm^-1 counted as 60): 538.2 J/(mol K)
Rotational constants (GHz): 0.753, 0.193, 0.162

29
C#C[C@H]1SC[C@@H]1C(=O)Nc1nncc2ccncc12
N -3.564 1.214 -0.309
C 4.581 0.151 -0.701
C -2.277 0.952 -0.284
N 0.652 0.243 -0.290
H 1.897 2.153 3.502
H -4.621 -1.393 -2.185
C -1.706 -0.174 -0.927
O -0.351 0.283 1.767
C -2.552 -1.021 -1.651
C 2.043 1.146 3.128
C 3.945 0.057 0.320
C 0.625 0.467 1.073
N 0.174 -1.472 -1.705
N -0.651 -2.269 -2.437
H 5.156 0.224 -1.591
H 1.412 0.444 3.666
C -3.934 -0.752 -1.651
C 1.944 0.966 1.615
H -5.431 0.598 -0.946
H -2.546 -2.758 -2.966
C 3.120 -0.038 1.504
C -1.941 -2.074 -2.383
H 1.573 0.143 -0.701
C -4.379 0.352 -0.971
H 2.775 -1.063 1.646
H -1.650 1.648 0.253
S 3.796 0.594 3.099
C -0.322 -0.504 -0.975
H 2.234 1.882 1.101